## Calculated vibrations (gas phase, harmonic)

### FC(F)[SiH2]CBr, C2H5BrF2Si

Vibrational wavenumbers, cm⁻¹: 42, 65, 119, 166, 286, 302, 482, 525, 586, 663, 706, 769, 790, 865, 949, 1054, 1077, 1116, 1158, 1353, 1368, 1434, 2268, 2287, 3084, 3095, 3164
Zero-point energy: 42.6 kcal/mol
Entropy at 298.15 K (vibrations below 60 cm^-1 counted as 60): 382.9 J/(mol K)
Rotational constants (GHz): 3.495, 0.802, 0.752

### CO[C@@](C)([C@@H]1C[C@@H]2[C@H](CCO[C@@H]2C=O)N1)C1(C(C)(F)F)CCC1, C17H27F2NO3

Vibrational wavenumbers, cm⁻¹: 38, 50, 65, 79, 102, 110, 117, 123, 152, 159, 175, 188, 202, 217, 225, 253, 262, 274, 287, 288, 310, 323, 341, 349, 353, 370, 390, 414, 439, 467, 481, 488, 505, 523, 553, 563, 587, 616, 634, 688, 699, 727, 792, 797, 821, 830, 857, 872, 876, 894, 908, 936, 938, 958, 975, 982, 990, 1003, 1013, 1024, 1043, 1065, 1072, 1090, 1095, 1100, 1106, 1133, 1139, 1142, 1154, 1164, 1175, 1183, 1185, 1189, 1213, 1219, 1228, 1243, 1248, 1254, 1265, 1273, 1284, 1288, 1301, 1302, 1307, 1322, 1340, 1353, 1358, 1369, 1375, 1399, 1400, 1401, 1409, 1422, 1427, 1435, 1470, 1474, 1480, 1482, 1487, 1489, 1490, 1500, 1507, 1507, 1510, 1510, 1518, 1531, 1780, 2926, 2985, 3008, 3008, 3031, 3036, 3046, 3048, 3056, 3075, 3076, 3079, 3083, 3089, 3094, 3103, 3120, 3125, 3127, 3134, 3154, 3156, 3160, 3162, 3173, 3193, 3491
Zero-point energy: 271.0 kcal/mol
Entropy at 298.15 K (vibrations below 60 cm^-1 counted as 60): 637.6 J/(mol K)
Rotational constants (GHz): 0.452, 0.180, 0.166

### CO[C@@](C)([C@@H]1C[C@H]2[C@H](C=O)OCC[C@H]2N1)C1(C(C)(F)F)CCC1, C17H27F2NO3

Vibrational wavenumbers, cm⁻¹: 18, 47, 53, 70, 74, 87, 104, 107, 136, 144, 181, 188, 202, 222, 235, 247, 264, 266, 275, 285, 306, 326, 332, 349, 366, 376, 389, 398, 406, 438, 450, 466, 483, 532, 552, 565, 578, 619, 634, 711, 731, 746, 786, 797, 812, 827, 835, 879, 890, 912, 925, 932, 941, 946, 973, 976, 990, 1001, 1013, 1037, 1058, 1064, 1073, 1082, 1084, 1106, 1122, 1134, 1142, 1149, 1152, 1156, 1165, 1179, 1187, 1203, 1216, 1220, 1231, 1239, 1243, 1247, 1254, 1262, 1275, 1277, 1281, 1286, 1299, 1322, 1332, 1338, 1346, 1348, 1359, 1390, 1394, 1398, 1402, 1414, 1417, 1429, 1471, 1478, 1483, 1484, 1486, 1488, 1496, 1497, 1498, 1514, 1516, 1521, 1531, 1532, 1780, 2952, 2966, 3012, 3020, 3022, 3027, 3044, 3061, 3063, 3071, 3074, 3080, 3088, 3089, 3092, 3094, 3099, 3125, 3127, 3137, 3146, 3156, 3160, 3160, 3161, 3178, 3557
Zero-point energy: 270.5 kcal/mol
Entropy at 298.15 K (vibrations below 60 cm^-1 counted as 60): 649.3 J/(mol K)
Rotational constants (GHz): 0.451, 0.182, 0.161

### O=[N+]([O-])[C@@H]1C[C@@H]1/C=C/F, C5H6FNO2

Vibrational wavenumbers, cm⁻¹: 30, 54, 104, 165, 234, 296, 409, 417, 509, 578, 659, 765, 831, 841, 853, 889, 939, 960, 1070, 1083, 1120, 1132, 1158, 1168, 1227, 1278, 1344, 1355, 1406, 1416, 1483, 1608, 1722, 3157, 3160, 3191, 3208, 3243, 3261
Zero-point energy: 69.1 kcal/mol
Entropy at 298.15 K (vibrations below 60 cm^-1 counted as 60): 387.7 J/(mol K)
Rotational constants (GHz): 2.334, 1.274, 0.990

### O=[N+]([O-])[C@@H]1C[C@@H]1/C=C\F, C5H6FNO2

Vibrational wavenumbers, cm⁻¹: 39, 69, 155, 181, 241, 316, 396, 475, 559, 654, 678, 766, 808, 828, 845, 888, 932, 950, 1037, 1042, 1082, 1130, 1140, 1192, 1228, 1266, 1341, 1369, 1413, 1446, 1483, 1605, 1727, 3159, 3193, 3219, 3243, 3245, 3261
Zero-point energy: 69.5 kcal/mol
Entropy at 298.15 K (vibrations below 60 cm^-1 counted as 60): 381.2 J/(mol K)
Rotational constants (GHz): 3.115, 0.933, 0.875

### O=[N+]([O-])[C@@H]1C[C@H]1/C=C\F, C5H6FNO2

Vibrational wavenumbers, cm⁻¹: 51, 73, 152, 164, 219, 324, 376, 476, 542, 694, 717, 753, 774, 816, 887, 907, 926, 976, 1001, 1061, 1087, 1102, 1122, 1160, 1230, 1272, 1318, 1397, 1408, 1444, 1482, 1607, 1727, 3167, 3195, 3205, 3243, 3259, 3271
Zero-point energy: 69.5 kcal/mol
Entropy at 298.15 K (vibrations below 60 cm^-1 counted as 60): 381.8 J/(mol K)
Rotational constants (GHz): 3.615, 0.941, 0.869